Geometry (computed, gas phase, Å, at the energy minimum)

30
C8H18FN3
H 1.5005 2.5287 2.0042
H 0.3354 -0.6997 -3.6060
H -2.8485 -1.2680 -1.8159
H 0.3169 1.2345 3.7287
H 1.5628 0.0412 -0.4601
H -2.1870 -0.3465 0.2637
H 2.9666 1.6506 2.4778
H 1.8387 0.3922 4.0907
C 0.9478 0.3715 3.4659
H -1.6995 -2.0407 -2.9282
H 0.5865 0.8746 -2.8353
C 2.1028 1.6258 1.8167
H 2.4597 1.6554 0.7904
F 0.3497 -1.8033 -1.2284
C 0.5391 0.3757 -0.3018
C 0.1921 0.3344 1.2013
N -0.5415 -0.9134 1.4186
H -2.6188 -0.6115 -3.4321
C -2.1111 -1.0824 -2.5925
N 1.3506 0.4064 2.0650
C -0.1690 0.1781 -3.1890
C -0.4245 -0.6296 -0.9398
C -1.3465 -1.0410 0.2105
H -0.7375 0.6624 -3.9807
H 0.3879 -0.5350 3.6704
H -1.7214 -2.0538 0.0933
H -0.5116 1.1566 1.4275
N -1.0806 -0.1734 -2.1076
H 0.4096 1.3689 -0.7246
H 0.1506 -1.6587 1.4176
SMILES: CN(C)[C@H]1C[C@](F)(N(C)C)CN1

30
C10H14N2O3S
H 2.2750 -1.4288 -0.3644
H -3.4683 2.3125 -0.3648
C 0.9194 3.0790 -0.6347
C -0.4675 -3.7398 -1.5953
H 0.7244 1.1149 2.5145
H 0.2871 2.4024 -1.2017
O -1.7528 1.9658 0.6223
H 0.3549 3.9236 -0.2515
C 0.2707 1.7436 1.7511
H -0.4311 -1.7580 1.9623
S 1.6506 2.2057 0.7109
N 0.7090 -3.7587 -2.2316
H 0.9346 -0.7361 1.4768
O 2.4499 3.1190 1.4700
C 1.6532 -2.9393 -1.7672
H -1.7163 -2.9521 -0.0367
O 2.2331 1.0005 0.1951
H -2.5100 0.9499 -1.0222
C -0.8435 1.0456 1.0186
H -0.1005 2.6575 2.2072
H -3.4182 0.7363 0.4783
H -1.2253 -4.4097 -1.9809
C 0.2530 -2.0783 -0.0275
C -2.8585 1.4498 -0.1210
C 1.4779 -2.0866 -0.6805
C -0.7413 -2.9284 -0.5044
N -1.0071 -0.1794 0.7635
H 2.5999 -2.9608 -2.2917
H 1.7574 3.4182 -1.2396
C -0.0100 -1.1683 1.1450
SMILES: CO/C(CS(C)(=O)=O)=N/Cc1ccncc1

27
C11H12O4
C -0.5249 0.3682 -0.0363
C -1.6607 1.4260 2.2743
H -0.1131 -0.0910 -0.9223
C -2.1778 0.2526 1.7278
O 2.9282 0.0280 -2.0544
H -0.1726 2.9727 2.0881
O 1.0241 2.2451 0.0035
C 3.7442 -1.1449 -1.9279
H 3.1685 -1.9520 -1.4837
H 0.9076 1.5321 -1.9435
H -2.9975 -2.5433 1.6162
C 1.6325 1.7496 -1.1568
H 4.0465 -1.3981 -2.9369
C -1.6080 -0.2734 0.5737
H -2.0958 1.8413 3.1721
H -3.4820 -3.1476 0.0153
H -4.1334 -1.6170 0.6443
C -0.5891 2.0646 1.6769
C -0.0195 1.5329 0.5171
H 2.2934 2.5355 -1.5164
C -2.1040 -1.5360 -0.0549
H -3.0118 -0.2396 2.2053
C 2.4715 0.5131 -0.8926
O 2.7051 0.0453 0.1864
H 4.6096 -0.9354 -1.3054
C -3.2549 -2.2600 0.5960
O -1.5862 -1.9686 -1.0658
SMILES: COC(=O)COc1cccc(C(C)=O)c1

24
C10H12O2
H 2.7181 -1.9382 0.3590
H -1.1179 -0.1135 -2.2759
O 1.4392 0.5032 -2.2571
O 3.2371 -0.3079 -1.2165
C 1.0879 -2.1107 1.7361
C 1.9116 -0.0489 -1.2937
H 3.6081 0.0158 -2.0465
C 1.7476 -1.5653 0.6475
C -0.1576 -1.6097 2.0920
H -0.9589 2.4124 1.2192
C -0.0892 -0.0117 0.2534
H -2.1701 1.2997 -2.1570
C -0.7768 1.1015 -0.5112
C 1.1680 -0.5361 -0.1029
H -0.6874 -2.0201 2.9404
H 1.5414 -2.9123 2.3005
H -0.0122 1.6866 -1.0159
H -2.4652 -0.1051 -1.1259
C -1.6870 0.5060 -1.5865
C -0.7245 -0.5730 1.3637
C -1.5665 2.0454 0.3925
H -1.6872 -0.1892 1.6675
H -2.4548 1.5687 0.8071
H -1.9038 2.9022 -0.1900
SMILES: CC(C)c1ccccc1C(=O)O